Reaction enthalpies from bond strengths (computed, isolated molecules, 298.15 K, bond dissociation enthalpies in kJ/mol, ±2 kJ/mol)

O=C=CCCl + ClCl → O=C=CC(Cl)Cl + Cl; broken C-H in O=C=CCCl 371, Cl-Cl in ClCl 242; formed C-Cl in O=C=CC(Cl)Cl 287, H-Cl in Cl 431; ΔH 613 - 718 = -105 kJ/mol

C#CCNC(=O)OCC(=O)OC + C → C#CCNC(=O)OC + COC(C)=O; broken O-C in C#CCNC(=O)OCC(=O)OC 351, C-H in C 438; formed O-C in C#CCNC(=O)OC 368, C-H in COC(C)=O 412; ΔH 789 - 780 = 9 kJ/mol

CC(C)CC(=O)Nc1ccncn1 + [H][H] → Nc1ccncn1 + CC(C)CC=O; broken N-C in CC(C)CC(=O)Nc1ccncn1 384, H-H in [H][H] 435; formed N-H in Nc1ccncn1 420, C-H in CC(C)CC=O 372; ΔH 819 - 792 = 27 kJ/mol